Bond dissociation enthalpies (computed, isolated molecules, 298.15 K, from a machine-learned potential, ±0.03 eV)

Fc1cccc(OCCc2ccccc2)c1:

bond,radicals formed,bond dissociation enthalpy (eV)
C-F,[F] + [c]1cccc(OCCc2ccccc2)c1,5.483
C-O,Fc1c[c]ccc1 + [O]CCc1ccccc1,4.442
C-O,[O]c1cccc(F)c1 + [CH2]Cc1ccccc1,2.994
C-C,[CH2]Oc1cccc(F)c1 + [CH2]c1ccccc1,3.326
C-C,[CH2]COc1cccc(F)c1 + [c]1ccccc1,4.508
C-H,Fc1[c]ccc(OCCc2ccccc2)c1 + [H],5.038
C-H,Fc1c[c]cc(OCCc2ccccc2)c1 + [H],4.894
C-H,Fc1cc[c]c(OCCc2ccccc2)c1 + [H],4.931
C-H,Fc1cccc(O[CH]Cc2ccccc2)c1 + [H],4.204
C-H,Fc1cccc(OC[CH]c2ccccc2)c1 + [H],3.891
C-H,Fc1cccc(OCCc2[c]cccc2)c1 + [H],4.885
C-H,Fc1cccc(OCCc2c[c]ccc2)c1 + [H],4.886
C-H,Fc1cccc(OCCc2cc[c]cc2)c1 + [H],4.900
C-H,Fc1[c]c(OCCc2ccccc2)ccc1 + [H],5.008

CN(CC(F)(F)F)C(=O)C[N+](=O)[O-]:

bond,radicals formed,bond dissociation enthalpy (eV)
C-N,[CH3] + O=C(C[N+](=O)[O-])[N]CC(F)(F)F,3.908
C-N,C[N]C(=O)C[N+](=O)[O-] + [CH2]C(F)(F)F,3.934
C-C,[CH2]N(C)C(=O)C[N+](=O)[O-] + F[C](F)F,3.955
C-F,CN(C[C](F)F)C(=O)C[N+](=O)[O-] + [F],5.518
C-N,C[N]CC(F)(F)F + O=[C]C[N+](=O)[O-],3.978
C-C,CN([C]=O)CC(F)(F)F + [CH2][N+](=O)[O-],3.566
C-H,[CH2]N(CC(F)(F)F)C(=O)C[N+](=O)[O-] + [H],4.128
C-H,CN([CH]C(F)(F)F)C(=O)C[N+](=O)[O-] + [H],4.200
C-H,CN(CC(F)(F)F)C(=O)[CH][N+](=O)[O-] + [H],4.232
C-N,[CH2]C(=O)N(C)CC(F)(F)F + O=[N+][O-],2.308